## Tautomeric equilibria (computed, isolated molecules, 298.15 K, ±0.8 kcal/mol)

tautomer A: tautomer B | ΔH (A to B) (kcal/mol) | ΔG (A to B) (kcal/mol) | B at equilibrium (%)
CNC1CCSC1=C(O)O: CNC1CCSC1C(=O)O | -18.3 | -18.6 | >99
CNC1CCSc2ccc(OCc3ncn[nH]3)cc21: CNC1CCSc2ccc(OCc3nc[nH]n3)cc21 | 1.1 | 1.2 | 11
CNC1CCSc2ccc(OCc3nnc[nH]3)cc21: CNC1CCSc2ccc(OCc3nc[nH]n3)cc21 | -4.8 | -4.0 | >99
CNC1CNCCC1Cc1cc(C(=N)O)nnn1: CNC1CNCCC1Cc1cc(C(N)=O)nnn1 | -13.4 | -14.0 | >99